## Vibrations (calculated, isolated molecules, harmonic)

### N#C[C@@H]1CNC[C@H](S(N)(=O)=O)[C@@H]1Cl, C6H10ClN3O2S

Vibrational wavenumbers, cm⁻¹: 69, 74, 104, 137, 163, 180, 211, 222, 256, 299, 317, 356, 368, 412, 428, 480, 501, 536, 558, 587, 623, 641, 714, 781, 810, 894, 929, 960, 992, 1005, 1028, 1097, 1103, 1118, 1156, 1167, 1176, 1202, 1255, 1258, 1299, 1306, 1326, 1344, 1358, 1378, 1409, 1432, 1483, 1506, 1518, 1584, 2298, 2998, 3016, 3048, 3056, 3112, 3117, 3132, 3533, 3554, 3651
Zero-point energy: 464 kJ/mol
Entropy at 298.15 K (vibrations below 60 cm^-1 counted as 60): 465.7 J/(mol K)
Rotational constants (GHz): 1.135, 0.462, 0.398

### CP(C)[C@@H]1C(=O)NC(=O)[C@@H]1C(=O)O, C7H10NO4P

Vibrational wavenumbers, cm⁻¹: 27, 61, 92, 132, 141, 154, 174, 195, 213, 228, 245, 302, 313, 335, 431, 522, 562, 571, 632, 652, 658, 664, 692, 730, 736, 761, 797, 842, 880, 897, 918, 949, 981, 995, 1070, 1160, 1174, 1198, 1222, 1288, 1304, 1319, 1333, 1359, 1378, 1418, 1466, 1475, 1481, 1487, 1791, 1814, 1850, 3031, 3036, 3089, 3100, 3118, 3122, 3138, 3139, 3622, 3761
Zero-point energy: 456 kJ/mol
Entropy at 298.15 K (vibrations below 60 cm^-1 counted as 60): 480.5 J/(mol K)
Rotational constants (GHz): 0.942, 0.692, 0.495

### OB(O)[C@@H]1CCC[C@H]2CCCO[C@H]2C1, C10H19BO3

Vibrational wavenumbers, cm⁻¹: 47, 50, 108, 131, 155, 200, 235, 266, 289, 314, 326, 358, 383, 414, 454, 473, 524, 538, 542, 602, 615, 653, 675, 726, 807, 842, 860, 878, 897, 906, 919, 943, 957, 999, 1021, 1028, 1040, 1046, 1069, 1087, 1092, 1114, 1136, 1145, 1178, 1183, 1219, 1225, 1244, 1258, 1271, 1299, 1303, 1323, 1334, 1354, 1361, 1366, 1380, 1382, 1386, 1392, 1400, 1408, 1415, 1423, 1441, 1486, 1488, 1493, 1495, 1499, 1510, 1512, 2954, 2978, 2992, 3005, 3020, 3022, 3027, 3029, 3034, 3042, 3045, 3071, 3071, 3075, 3076, 3091, 3104, 3864, 3891
Zero-point energy: 773 kJ/mol
Entropy at 298.15 K (vibrations below 60 cm^-1 counted as 60): 468.3 J/(mol K)
Rotational constants (GHz): 1.171, 0.473, 0.373

### C#CCCc1cccc(Oc2ccccc2)c1, C16H14O

Vibrational wavenumbers, cm⁻¹: 19, 26, 43, 72, 86, 132, 164, 214, 241, 294, 309, 320, 342, 420, 420, 456, 497, 511, 522, 575, 598, 625, 643, 654, 665, 703, 710, 730, 772, 804, 834, 838, 842, 894, 907, 916, 918, 982, 988, 989, 999, 1005, 1018, 1019, 1044, 1049, 1098, 1102, 1169, 1174, 1178, 1187, 1188, 1244, 1250, 1294, 1308, 1328, 1342, 1353, 1354, 1377, 1475, 1483, 1492, 1495, 1526, 1529, 1634, 1638, 1653, 1656, 2174, 3045, 3051, 3088, 3104, 3174, 3180, 3190, 3194, 3196, 3204, 3210, 3213, 3213, 3459
Zero-point energy: 658 kJ/mol
Entropy at 298.15 K (vibrations below 60 cm^-1 counted as 60): 508.5 J/(mol K)
Rotational constants (GHz): 0.723, 0.355, 0.261

### O=S(=O)(c1ccccc1)[C@@H]1CCCS1, C10H12O2S2

Vibrational wavenumbers, cm⁻¹: 35, 53, 66, 83, 170, 183, 210, 232, 290, 301, 322, 408, 418, 446, 501, 522, 548, 621, 625, 697, 698, 705, 738, 769, 786, 863, 868, 906, 914, 951, 993, 996, 1014, 1016, 1044, 1046, 1065, 1098, 1113, 1132, 1162, 1177, 1185, 1197, 1206, 1260, 1277, 1306, 1326, 1343, 1345, 1367, 1379, 1480, 1489, 1492, 1508, 1515, 1631, 1636, 3055, 3067, 3072, 3097, 3111, 3125, 3140, 3187, 3198, 3205, 3212, 3221
Zero-point energy: 541 kJ/mol
Entropy at 298.15 K (vibrations below 60 cm^-1 counted as 60): 472.3 J/(mol K)
Rotational constants (GHz): 1.086, 0.415, 0.358

### c1cc(CCOCS[C@@H]2CCNCO2)cc(Nc2cn[nH]c2)c1, C16H22N4O2S

Vibrational wavenumbers, cm⁻¹: 19, 23, 26, 45, 52, 62, 66, 79, 102, 138, 156, 225, 226, 241, 258, 271, 291, 292, 336, 345, 348, 374, 396, 404, 431, 471, 475, 489, 508, 574, 585, 602, 612, 630, 652, 710, 719, 720, 763, 775, 782, 798, 801, 820, 825, 858, 865, 880, 912, 917, 924, 937, 945, 972, 979, 984, 1003, 1012, 1018, 1018, 1054, 1062, 1066, 1077, 1096, 1109, 1124, 1154, 1154, 1182, 1191, 1195, 1233, 1237, 1242, 1272, 1278, 1284, 1288, 1304, 1336, 1342, 1345, 1350, 1356, 1358, 1362, 1373, 1376, 1392, 1415, 1416, 1421, 1461, 1473, 1487, 1489, 1495, 1500, 1503, 1506, 1509, 1513, 1549, 1624, 1643, 1659, 2995, 3023, 3035, 3037, 3043, 3044, 3052, 3096, 3096, 3110, 3116, 3119, 3137, 3168, 3180, 3189, 3198, 3252, 3286, 3529, 3614, 3652
Zero-point energy: 990 kJ/mol
Entropy at 298.15 K (vibrations below 60 cm^-1 counted as 60): 637.2 J/(mol K)
Rotational constants (GHz): 0.323, 0.171, 0.126